## Bond dissociation enthalpies, computed (gas phase, 298.15 K, from a machine-learned potential, ±0.02 eV)

### OCc1nnc(O)s1

bond: radicals formed, bond dissociation enthalpy (eV)
C-H: O[CH]c1nnc(O)s1 + hydrogen atom ([H]), 3.486
C-O: hydroxyl radical ([OH]) + [CH2]c1nnc(O)s1, 3.525
O-H: [O]c1nnc(CO)s1 + hydrogen atom ([H]), 3.677
C-C: [CH2]O + Oc1nn[c]s1, 4.417
O-H: [O]Cc1nnc(O)s1 + hydrogen atom ([H]), 4.607
C-O: OCc1nn[c]s1 + hydroxyl radical ([OH]), 4.964

### CCSCC(C)C

C-S: ethyl radical ([CH2]C) + CC(C)C[S], 3.145
C-S: CC[S] + [CH2]C(C)C, 3.191
C-C: [CH2]SCC + isopropyl radical (C[CH]C), 3.475
C-C: methyl radical ([CH3]) + [CH2]SCC(C)C, 3.539
C-C: C[CH]CSCC + methyl radical ([CH3]), 3.771
C-H: C[CH]SCC(C)C + hydrogen atom ([H]), 3.998
C-H: CCS[CH]C(C)C + hydrogen atom ([H]), 4.033
C-H: CCSC[C](C)C + hydrogen atom ([H]), 4.131
C-H: [CH2]CSCC(C)C + hydrogen atom ([H]), 4.353
C-H: [CH2]C(C)CSCC + hydrogen atom ([H]), 4.409

### CC=CC(F)(F)F

C-H: [CH2]C=CC(F)(F)F + hydrogen atom ([H]), 3.834
C-C: methyl radical ([CH3]) + [CH]=CC(F)(F)F, 4.522
C-H: C[C]=CC(F)(F)F + hydrogen atom ([H]), 4.750
C-C: [CH]=CC + F[C](F)F, 4.788
C-H: CC=[C]C(F)(F)F + hydrogen atom ([H]), 4.937
C-F: CC=C[C](F)F + fluorine atom ([F]), 5.077

### C1N=NNC1C1CO1

C-H: [CH]1N=NNC1C1CO1 + hydrogen atom ([H]), 3.648
C-C: [CH]1CN=NN1 + [CH]1CO1, 3.848
C-H: C1N=NN[C]1C1CO1 + hydrogen atom ([H]), 3.926
N-H: C1N=N[N]C1C1CO1 + hydrogen atom ([H]), 4.129
C-H: C1O[C]1C1CN=NN1 + hydrogen atom ([H]), 4.471
C-H: [CH]1OC1C1CN=NN1 + hydrogen atom ([H]), 4.532

### N#CCOC(=O)CS

C-S: [CH2]C(=O)OCC#N + sulfanyl radical ([SH]), 2.973
C-O: [CH2]C#N + [O]C(=O)CS, 3.302
C-H: N#CCOC(=O)[CH]S + hydrogen atom ([H]), 3.624
C-C: N#CCO[C]=O + [CH2]S, 3.774
S-H: N#CCOC(=O)C[S] + hydrogen atom ([H]), 3.808
C-H: N#C[CH]OC(=O)CS + hydrogen atom ([H]), 3.931
C-O: N#CC[O] + O=[C]CS, 4.288
C-C: [C]#N + [CH2]OC(=O)CS, 4.943

### CC1CCNCCS1

C-C: methyl radical ([CH3]) + [CH]1CCNCCS1, 3.574
C-H: CC1CCN[CH]CS1 + hydrogen atom ([H]), 3.892
C-H: CC1C[CH]NCCS1 + hydrogen atom ([H]), 3.970
C-H: C[C]1CCNCCS1 + hydrogen atom ([H]), 4.002
C-H: CC1CCNC[CH]S1 + hydrogen atom ([H]), 4.012
N-H: CC1CC[N]CCS1 + hydrogen atom ([H]), 4.107
C-H: CC1[CH]CNCCS1 + hydrogen atom ([H]), 4.183
C-H: [CH2]C1CCNCCS1 + hydrogen atom ([H]), 4.378